Relaxed molecules, calculated positions (Å). Atoms in no particular order

atom x y z
H1 0.931 -3.763 1.123
C2 2.935 1.113 0.625
H3 -1.259 0.488 1.851
C4 0.912 -2.699 1.350
C5 -0.092 -1.061 -0.037
C6 1.793 -0.193 -1.457
C7 2.961 0.550 -1.578
H8 -2.924 0.172 1.382
C9 -2.079 0.847 1.229
H10 -3.714 0.771 -1.009
C11 1.775 0.382 0.852
H12 -1.067 -0.430 -1.819
H13 3.408 1.651 1.436
H14 -2.115 -1.198 -0.617
H15 1.375 -0.692 -2.321
N16 3.534 1.203 -0.565
H17 3.457 0.630 -2.536
C18 -2.848 1.431 -1.083
H19 1.341 0.346 1.842
N20 -0.227 -2.115 0.666
H21 -3.151 2.420 -0.739
H22 1.879 -2.262 1.092
C23 -1.290 -0.496 -0.749
H24 -2.365 1.836 1.585
H25 -0.841 1.564 -0.360
C26 -1.697 0.892 -0.244
C27 1.180 -0.293 -0.210
H28 -2.572 1.508 -2.135
H29 0.759 -2.604 2.424

SMILES: C/N=C(/CC(C)C)c1ccncc1

atom x y z
H1 2.197 -0.588 -0.853
N2 1.164 -0.224 1.026
C3 0.418 1.491 -0.547
C4 0.288 -2.379 -0.095
H5 3.243 -0.641 0.650
C6 0.140 0.520 0.414
C7 -1.905 2.079 -0.651
C8 -1.180 0.349 0.842
H9 1.437 1.646 -0.873
H10 -1.396 -0.386 1.604
H11 0.063 -1.787 -0.980
H12 0.714 -3.330 -0.415
C13 -2.202 1.118 0.309
H14 1.541 -2.209 1.700
C15 1.259 -1.670 0.804
C16 2.258 -0.741 0.218
H17 -3.222 0.984 0.636
C18 -0.601 2.274 -1.077
H19 -0.384 3.032 -1.817
Cl20 -3.180 3.047 -1.317
H21 -0.651 -2.587 0.418

SMILES: C[C@H]1CN1c1ccc(Cl)cc1